Enthalpies of isomers of C13H18ClN3O2S2 (calculated, isolated molecules, 298.15 K, ±0.3 kcal/mol):

isomer	ΔH relative to the lowest isomer listed (kcal/mol)
CC(=O)S[C@@H]1C[C@@H](Cc2csnn2)C[C@@H](/C=N\O)[C@@H](Cl)C1	0.0
CC(=O)S[C@@H]1C[C@@H](Cc2csnn2)C[C@@H](/C=N/O)[C@H](Cl)C1	2.8
CC(=O)S[C@@H]1C[C@@H](Cc2csnn2)C[C@H](/C=N\O)[C@H](Cl)C1	3.3